Computed geometry (gas phase, Å, at the energy minimum)

24
C10H12N2
C -1.702 -0.685 -0.629
C 3.017 0.993 0.885
C 0.622 0.878 0.571
H -4.238 0.737 -0.992
H -2.008 0.193 -0.076
C -0.401 -1.012 -0.738
H 1.617 2.428 1.658
H 4.133 -0.594 -0.035
C 1.734 1.514 1.091
H -4.180 -0.178 0.521
C -4.525 -0.202 -0.515
C -2.726 -1.509 -1.258
H -5.609 -0.262 -0.512
H 4.953 1.093 1.491
H -2.356 -2.372 -1.810
N 4.137 1.667 1.360
C 0.741 -0.302 -0.175
H 3.968 2.265 2.151
H 2.151 -1.719 -0.951
H -0.354 1.308 0.750
H -0.156 -1.905 -1.306
C 2.028 -0.810 -0.377
N -3.994 -1.346 -1.245
C 3.149 -0.179 0.140
SMILES: C/N=C\C=C\c1ccc(N)cc1

25
C11H11ClS2
C -1.965 -0.455 -0.949
C -1.693 0.683 -0.195
S -0.713 -1.366 2.278
S -1.252 0.574 2.539
H 0.736 2.020 -2.171
C -0.719 1.576 -0.648
C -0.022 1.335 -1.822
H 0.463 -0.876 0.229
H 2.208 -0.945 2.744
C 3.026 -0.415 0.880
C -2.366 0.895 1.123
Cl 0.572 -0.131 -4.011
H -0.489 2.458 -0.064
C -1.273 -0.712 -2.130
H 4.734 -0.325 -0.606
C 1.897 -0.486 1.805
H -2.711 -1.158 -0.605
H -2.665 1.934 1.264
C -0.303 0.185 -2.552
H -1.478 -1.598 -2.712
H 1.030 -2.325 1.061
C 3.930 -0.371 0.084
H 1.552 0.523 2.035
C 0.746 -1.281 1.198
H -3.244 0.261 1.227
SMILES: C#CCCSSCc1ccc(Cl)cc1

36
C15H17FN2O
C 1.181 -1.552 0.664
H -1.311 -0.869 1.570
O -1.526 1.229 -2.133
H -3.409 1.081 -1.400
H 1.655 1.350 -2.847
C 0.921 2.072 -2.502
C 0.268 -2.285 1.444
H 3.214 -1.313 0.031
H 0.537 2.663 -3.332
F -0.064 -4.083 2.919
C 0.704 -0.457 -0.124
H 2.445 -4.545 2.762
H 4.049 -3.222 1.374
C 0.781 -3.349 2.170
C -0.248 1.546 -1.639
H 1.679 3.973 -1.495
C -1.088 2.845 0.315
H -2.849 3.170 -0.667
C 2.118 -3.705 2.168
H -1.684 -2.420 2.300
C -0.229 2.899 -0.928
H -1.475 -1.940 -0.576
C -2.418 1.225 -0.984
N -2.416 2.408 -0.162
H -2.156 0.370 -0.360
H -1.202 3.797 0.830
C -1.203 -1.947 1.448
C 0.267 0.453 -0.792
C 3.000 -2.962 1.393
H -1.894 -3.343 0.129
H -0.709 2.112 1.028
C 1.272 2.989 -1.282
C 2.536 -1.892 0.641
N -1.926 -2.337 0.239
H -0.731 3.573 -1.629
H 1.910 2.466 -0.572
SMILES: NCc1c(F)cccc1C#C[C@]12CC[C@@H]1CNCO2

40
C15H20ClNOS2
C 1.795 -4.380 -1.829
O -1.350 0.593 -1.034
C 0.609 -0.365 2.013
H 0.011 -0.596 2.887
C 0.114 2.089 2.344
H 0.290 -1.256 -1.957
H 2.158 -5.044 -1.044
C -1.696 0.690 0.118
H -4.906 2.868 -1.010
C 1.883 -1.168 0.285
H -0.049 -2.690 -2.919
Cl 0.568 2.139 4.085
H -1.260 4.054 0.648
C -3.914 2.458 -0.838
C -1.409 2.007 2.262
C 1.635 1.204 0.549
C -1.449 3.203 -0.004
H 2.785 -3.077 0.278
H 1.014 -4.901 -2.382
C 2.176 0.128 -0.137
H -1.840 2.853 2.798
H 3.187 -2.091 -1.131
H 2.810 0.283 -0.999
H 0.464 -3.297 -0.548
H 1.838 2.218 0.229
H -1.946 -0.195 0.727
H 1.522 -1.903 -3.051
H -0.535 2.923 -0.527
S -2.684 3.719 -1.235
C 0.726 -2.173 -2.353
N 1.116 -1.406 1.360
S -3.761 2.074 0.911
C 2.380 -2.375 -0.452
H -3.765 1.566 -1.443
C -1.936 2.015 0.823
C 1.271 -3.073 -1.251
C 0.813 0.965 1.642
H 2.620 -4.190 -2.518
H -1.742 1.097 2.766
H 0.460 3.037 1.936
SMILES: CC(C)Cc1ccc([C@H](Cl)C[C@]2(C=O)CSCS2)cn1

23
C6H13N3S
H -0.689 -1.080 -0.828
H 2.657 0.756 -0.736
N 1.530 0.265 1.330
C -0.479 1.652 -1.427
H -1.350 1.912 -0.832
C 0.384 0.322 0.446
C 1.835 1.058 -1.376
H -2.386 -2.577 0.259
H 2.111 1.972 -1.900
H -0.215 2.515 -2.035
H -2.313 -1.433 1.629
C 0.143 -1.088 -0.125
C -1.941 -2.371 1.230
H 1.661 0.279 -2.130
H 1.365 -0.427 2.052
C -0.833 0.760 1.189
N 0.654 1.340 -0.570
S -0.142 -2.383 1.103
N -1.759 1.078 1.806
H -2.197 -3.178 1.912
H 1.661 1.167 1.769
H -0.744 0.832 -2.109
H 1.048 -1.374 -0.658
SMILES: CSC[C@](N)(C#N)N(C)C

19
C6H11ClO
C -0.305 1.469 1.620
H -2.053 1.723 0.429
C -1.007 1.439 0.299
O 0.397 -0.228 -0.657
H 0.223 -2.287 -0.541
H -0.082 -1.587 -2.142
H -1.546 0.066 -1.279
C 0.534 -1.502 -1.239
H 0.745 1.201 1.613
H 2.618 -1.614 -0.710
H -1.362 -0.690 0.317
H -0.355 1.786 3.704
H -1.946 2.054 2.804
C -0.898 1.784 2.770
H -0.551 2.157 -0.386
Cl 2.245 -3.263 -2.344
C -0.953 0.072 -0.356
C 1.992 -1.667 -1.594
H 2.304 -0.913 -2.309
SMILES: C=CCCOCCCl